Geometry (calculated, gas phase, Å, at the energy minimum)

**O=[N+]([O-])c1ccc(/C=C/C=C/C=C/CF)cc1, C13H12FNO2**

29
O=[N+]([O-])c1ccc(/C=C/C=C/C=C/CF)cc1 C13H12FNO2
O -4.094 -5.384 -0.057
N -4.361 -4.448 0.682
O -5.308 -4.417 1.454
C -3.479 -3.278 0.642
C -2.410 -3.273 -0.245
C -1.576 -2.169 -0.277
C -1.796 -1.074 0.570
C -0.934 0.105 0.583
C 0.234 0.248 -0.074
C 1.035 1.444 0.002
C 2.213 1.596 -0.638
C 3.013 2.797 -0.553
C 4.193 2.956 -1.170
C 5.013 4.189 -1.040
F 5.221 4.757 -2.295
C -2.890 -1.115 1.442
C -3.737 -2.212 1.487
H -2.251 -4.122 -0.891
H -0.752 -2.160 -0.975
H -1.277 0.929 1.201
H 0.621 -0.559 -0.685
H 0.659 2.257 0.615
H 2.594 0.786 -1.251
H 2.622 3.606 0.056
H 4.594 2.163 -1.791
H 5.998 3.974 -0.627
H 4.513 4.929 -0.417
H -3.076 -0.274 2.096
H -4.581 -2.253 2.157

Rotational constants (GHz): 2.583, 0.095, 0.093

**OB(O)/C=C/C=C/C=C/Br, C6H8BBrO2**

18
OB(O)/C=C/C=C/C=C/Br C6H8BBrO2
O 1.516 -3.076 1.282
B 1.687 -2.815 -0.045
O 2.409 -3.716 -0.781
C 1.063 -1.526 -0.647
C 0.360 -0.651 0.099
C -0.242 0.558 -0.413
C -0.935 1.421 0.356
C -1.538 2.632 -0.156
C -2.210 3.481 0.628
Br -2.991 5.057 -0.028
H 1.941 -3.896 1.538
H 2.491 -3.472 -1.702
H 1.180 -1.298 -1.704
H 0.227 -0.855 1.157
H -0.121 0.769 -1.471
H -1.053 1.210 1.414
H -1.430 2.845 -1.212
H -2.354 3.334 1.687

Rotational constants (GHz): 7.143, 0.164, 0.160

**OB(O)/C=C/C=C\C=C\Br, C6H8BBrO2**

18
OB(O)/C=C/C=C\C=C\Br C6H8BBrO2
O -0.436 -1.825 2.560
B -0.404 -0.513 2.924
O -0.555 -0.216 4.252
C -0.198 0.570 1.828
C -0.058 0.257 0.524
C 0.139 1.243 -0.517
C 0.294 0.988 -1.835
C 0.292 -0.323 -2.452
C 0.453 -0.465 -3.771
Br 0.461 -2.139 -4.618
H -0.566 -2.399 3.317
H -0.519 0.722 4.436
H -0.159 1.624 2.093
H -0.094 -0.790 0.245
H 0.164 2.277 -0.195
H 0.435 1.828 -2.504
H 0.158 -1.203 -1.838
H 0.592 0.364 -4.450

Rotational constants (GHz): 2.209, 0.225, 0.204

**OB(O)/C=C/C=C/C=C/C(F)(F)F, C7H8BF3O2**

21
OB(O)/C=C/C=C/C=C/C(F)(F)F C7H8BF3O2
O 1.900 2.081 -4.510
B 1.837 1.922 -3.152
O 2.720 2.623 -2.388
C 0.815 0.984 -2.450
C 0.784 0.826 -1.112
C -0.142 -0.041 -0.420
C -0.155 -0.204 0.917
C -1.085 -1.087 1.585
C -1.104 -1.276 2.909
C -2.063 -2.197 3.577
F -2.914 -2.770 2.723
F -2.795 -1.553 4.498
F -1.422 -3.183 4.222
H 1.252 1.560 -4.983
H 3.301 3.164 -2.926
H 0.091 0.420 -3.033
H 1.494 1.377 -0.503
H -0.858 -0.589 -1.026
H 0.558 0.338 1.529
H -1.798 -1.618 0.966
H -0.416 -0.775 3.576

Rotational constants (GHz): 3.291, 0.169, 0.165

**OB(O)/C=C/C=C/C=C\C(F)(F)F, C7H8BF3O2**

21
OB(O)/C=C/C=C/C=C\C(F)(F)F C7H8BF3O2
O -1.933 3.377 3.364
B -1.799 2.223 2.641
O -2.705 1.229 2.853
C -0.667 1.998 1.597
C -0.552 0.851 0.899
C 0.485 0.598 -0.076
C 0.587 -0.554 -0.769
C 1.640 -0.774 -1.736
C 1.825 -1.878 -2.474
C 0.939 -3.080 -2.405
F 1.342 -4.012 -3.273
F 0.935 -3.648 -1.189
F -0.340 -2.797 -2.695
H -1.264 4.031 3.163
H -3.354 1.475 3.514
H 0.070 2.774 1.405
H -1.273 0.058 1.068
H 1.211 1.387 -0.247
H -0.138 -1.340 -0.598
H 2.345 0.038 -1.869
H 2.644 -1.956 -3.172

Rotational constants (GHz): 2.319, 0.214, 0.203

**OB(O)/C=C/C=C\C=C\C(F)(F)F, C7H8BF3O2**

21
OB(O)/C=C/C=C\C=C\C(F)(F)F C7H8BF3O2
O -1.884 -2.941 0.807
B -2.876 -2.011 0.871
O -4.129 -2.432 1.223
C -2.535 -0.529 0.543
C -1.285 -0.131 0.234
C -0.940 1.242 -0.070
C 0.292 1.708 -0.369
C 1.501 0.913 -0.437
C 2.689 1.449 -0.734
C 3.944 0.652 -0.807
F 4.506 0.742 -2.022
F 3.754 -0.644 -0.553
F 4.856 1.101 0.069
H -2.204 -3.819 1.024
H -4.774 -1.726 1.253
H -3.310 0.234 0.559
H -0.502 -0.880 0.217
H -1.759 1.951 -0.052
H 0.403 2.766 -0.576
H 1.442 -0.149 -0.242
H 2.811 2.504 -0.938

Rotational constants (GHz): 1.732, 0.229, 0.210